Computed positions (Å), relaxed positions (Å), forces (eV/Å, ±0.009) and work on the way back, half of force times distance (eV), distorted molecules. Atoms in the order of the SMILES, hydrogens last

O=C(/C=C\CO)CC1CCC1

atom x y z x0 y0 z0 Fx Fy Fz work
O1 -0.27 -1.40 -0.22 -0.26 -1.43 -0.21 0.59 -3.11 1.29 0.06
C2 -0.45 -0.41 -0.84 -0.45 -0.40 -0.82 -0.61 2.72 -1.00 0.00
C3 -0.50 -0.34 -2.32 -0.45 -0.33 -2.30 0.06 0.05 1.41 0.02
C4 0.05 -1.25 -3.09 0.08 -1.26 -3.10 1.30 -1.89 -0.78 0.03
C5 0.73 -2.54 -2.63 0.75 -2.54 -2.65 0.86 -0.13 -2.26 0.03
O6 -0.18 -3.45 -2.12 -0.16 -3.47 -2.10 0.13 -0.67 -0.44 0.00
C7 -0.67 0.89 -0.11 -0.70 0.91 -0.10 -0.39 0.52 0.86 0.02
C8 -0.53 0.79 1.42 -0.52 0.82 1.39 0.70 1.04 -1.31 0.04
C9 -0.67 2.10 2.26 -0.64 2.11 2.23 2.28 0.49 -1.98 0.07
C10 0.46 1.59 3.16 0.51 1.58 3.12 1.98 0.59 -1.98 0.09
C11 0.91 0.64 1.98 0.91 0.64 1.96 -0.60 -1.18 0.80 -0.01
H12 -0.90 0.52 -2.77 -0.89 0.56 -2.74 -0.62 1.13 -0.40 0.01
H13 0.06 -1.11 -4.15 0.04 -1.09 -4.17 -0.16 0.22 -0.40 0.01
H14 1.22 -3.05 -3.53 1.22 -3.02 -3.50 -0.69 0.88 1.18 0.03
H15 1.55 -2.31 -1.95 1.54 -2.29 -1.93 -0.05 0.02 0.28 0.00
H16 -0.40 -3.06 -1.30 -0.43 -3.08 -1.26 -0.64 0.24 1.31 0.03
H17 -1.69 1.21 -0.35 -1.71 1.23 -0.36 0.10 0.09 -0.13 0.00
H18 0.01 1.65 -0.51 -0.03 1.66 -0.53 -0.08 0.01 -0.03 0.00
H19 -1.17 0.05 1.81 -1.17 0.04 1.80 -0.52 -0.82 0.35 0.00
H20 -0.29 2.97 1.64 -0.31 2.97 1.64 -0.51 -0.93 0.73 0.01
H21 -1.58 2.34 2.67 -1.59 2.33 2.69 -1.82 0.44 0.85 0.02
H22 1.26 2.27 3.48 1.25 2.30 3.47 -0.56 -0.02 0.09 0.00
H23 0.13 1.01 3.95 0.12 1.03 3.97 -0.74 -1.02 1.69 0.01
H24 1.64 1.08 1.32 1.64 1.10 1.31 0.20 0.34 -0.14 0.00
H25 1.22 -0.41 2.20 1.23 -0.37 2.21 -0.20 0.97 -0.01 0.02

Sum of the work: 0.49 eV. Energy above the relaxed shape: 0.51 eV

CSC[C@H](O)[C@@H](O)c1ccco1

atom x y z x0 y0 z0 Fx Fy Fz work
C1 0.17 0.37 3.37 0.19 0.31 3.34 1.53 -3.97 -0.63 0.14
S2 -1.16 -0.79 2.84 -1.15 -0.79 2.84 -0.08 0.34 0.84 0.00
C3 -0.82 -0.95 1.09 -0.79 -0.92 1.08 2.23 0.66 0.03 0.04
C4 -1.13 0.31 0.34 -1.14 0.34 0.32 -0.92 1.20 -0.87 0.03
O5 -2.51 0.70 0.53 -2.49 0.71 0.54 0.52 -0.20 0.00 0.00
C6 -1.03 0.17 -1.20 -1.01 0.18 -1.20 -0.18 0.16 0.20 0.00
O7 -1.46 1.36 -1.83 -1.42 1.38 -1.83 1.28 -0.32 -0.57 0.02
C8 0.39 -0.05 -1.63 0.39 -0.08 -1.62 -0.37 -1.82 0.27 0.03
C9 1.40 0.71 -2.05 1.39 0.73 -2.04 -0.02 2.05 -0.20 0.02
C10 2.52 -0.12 -2.31 2.51 -0.13 -2.29 -1.50 -2.19 0.97 0.03
C11 2.09 -1.41 -1.99 2.11 -1.38 -1.99 0.69 1.88 -0.58 0.04
O12 0.80 -1.39 -1.59 0.81 -1.38 -1.58 -0.35 0.72 -0.05 0.00
H13 0.12 1.25 2.85 0.12 1.28 2.85 -0.11 2.04 -0.90 0.03
H14 1.16 -0.19 3.12 1.15 -0.15 3.13 -1.56 1.22 0.56 0.03
H15 0.07 0.46 4.43 0.10 0.45 4.42 -0.05 0.25 0.59 0.00
H16 0.26 -1.21 0.95 0.26 -1.19 0.94 -0.94 0.14 0.12 0.00
H17 -1.40 -1.76 0.74 -1.40 -1.75 0.71 -0.69 -0.84 -0.35 0.00
H18 -0.49 1.17 0.60 -0.48 1.16 0.62 -0.08 -0.56 0.12 0.00
H19 -2.67 0.68 1.48 -2.66 0.63 1.48 -0.01 -0.04 0.02 0.00
H20 -1.67 -0.67 -1.51 -1.64 -0.66 -1.50 0.36 0.09 0.10 0.01
H21 -2.24 1.68 -1.41 -2.23 1.65 -1.38 -0.95 0.11 0.74 0.00
H22 1.33 1.81 -2.14 1.32 1.79 -2.18 0.12 -0.96 -0.05 0.01
H23 3.48 0.15 -2.62 3.49 0.16 -2.64 1.13 0.37 -0.43 0.01
H24 2.60 -2.34 -2.04 2.58 -2.34 -2.02 -0.05 -0.32 0.07 0.00

Sum of the work: 0.46 eV. Energy above the relaxed shape: 0.44 eV

OCC[C@H]1C=CCC[C@@H]1Oc1ccccc1

atom x y z x0 y0 z0 Fx Fy Fz work
O1 -0.91 1.68 2.30 -0.92 1.65 2.31 -1.08 -0.24 0.38 0.01
C2 -2.16 1.03 2.10 -2.20 1.08 2.09 -2.30 4.50 -1.25 0.16
C3 -2.60 0.98 0.56 -2.59 0.96 0.62 0.74 -2.97 3.10 0.13
C4 -1.96 -0.25 -0.18 -1.99 -0.22 -0.17 -2.07 3.98 -2.13 0.08
C5 -2.82 -0.37 -1.44 -2.76 -0.35 -1.47 5.08 -0.68 -2.16 0.18
C6 -2.24 -0.53 -2.67 -2.22 -0.55 -2.67 -0.82 -0.02 1.22 -0.01
C7 -0.75 -0.76 -2.87 -0.75 -0.75 -2.87 -1.55 -1.23 0.46 -0.01
C8 -0.12 -1.07 -1.51 -0.08 -1.09 -1.55 -0.50 -0.83 -2.39 0.05
C9 -0.50 -0.10 -0.51 -0.50 -0.10 -0.47 0.15 2.17 1.31 0.03
O10 0.20 -0.38 0.75 0.20 -0.39 0.75 -1.70 -0.58 -0.07 0.00
C11 1.52 -0.31 0.81 1.56 -0.21 0.79 2.81 4.09 -3.12 0.29
C12 2.23 -0.86 1.84 2.22 -0.86 1.82 1.94 1.76 -2.17 0.01
C13 3.62 -0.62 1.95 3.59 -0.70 1.98 -2.13 -2.93 2.25 0.18
C14 4.27 0.10 1.04 4.31 0.11 1.11 5.70 -0.37 3.66 0.24
C15 3.67 0.77 0.12 3.64 0.76 0.08 -4.56 2.86 -5.52 0.16
C16 2.27 0.65 -0.13 2.27 0.61 -0.09 1.85 -4.70 6.10 0.22
H17 -0.26 1.08 1.97 -0.28 1.01 1.98 0.82 -0.60 -0.32 0.01
H18 -2.30 0.07 2.55 -2.27 0.10 2.58 0.19 -0.68 0.53 0.00
H19 -2.95 1.84 2.55 -2.90 1.75 2.58 1.73 -2.28 -0.63 0.14
H20 -2.42 1.91 0.13 -2.36 1.90 0.12 0.81 1.74 -1.07 0.02
H21 -3.68 0.88 0.58 -3.67 0.84 0.59 -0.21 -0.34 -0.10 0.01
H22 -2.11 -1.09 0.37 -2.13 -1.13 0.41 -0.28 -2.58 2.03 0.09
H23 -3.83 -0.30 -1.39 -3.84 -0.23 -1.38 -2.93 0.30 0.47 0.03
H24 -2.89 -0.56 -3.54 -2.87 -0.58 -3.54 0.17 0.02 0.03 0.00
H25 -0.34 0.06 -3.38 -0.31 0.15 -3.31 0.75 1.20 -0.32 0.05
H26 -0.63 -1.60 -3.59 -0.58 -1.55 -3.59 0.01 0.24 0.60 0.01
H27 0.91 -1.08 -1.63 1.00 -1.10 -1.66 2.12 -0.02 -0.14 0.10
H28 -0.39 -2.09 -1.25 -0.38 -2.09 -1.23 -0.30 -0.11 0.43 0.00
H29 -0.29 1.00 -0.82 -0.28 0.92 -0.79 -0.25 -1.84 0.43 0.08
H30 1.72 -1.49 2.44 1.65 -1.48 2.49 -1.52 -2.12 2.47 0.10
H31 4.13 -1.16 2.77 4.10 -1.21 2.79 -0.14 0.64 -0.63 -0.02
H32 5.34 0.31 1.26 5.38 0.23 1.23 -0.90 -0.40 -0.54 0.01
H33 4.16 1.42 -0.60 4.19 1.39 -0.61 0.40 -0.04 0.30 0.01
H34 1.86 1.13 -0.89 1.77 1.13 -0.90 -2.03 2.03 -3.20 0.11

Sum of the work: 2.47 eV. Energy above the relaxed shape: 2.52 eV

COC[C@H]1CC[C@@H](CCO)C1

atom x y z x0 y0 z0 Fx Fy Fz work
C1 -2.06 -1.56 -2.88 -2.15 -1.41 -2.84 -21.35 15.47 13.98 2.40
O2 -1.59 -0.78 -1.85 -1.52 -0.69 -1.81 1.38 1.42 1.08 0.13
C3 -0.65 0.24 -2.27 -0.54 0.19 -2.33 3.35 -8.11 -0.63 0.41
C4 0.00 0.79 -1.17 0.10 0.95 -1.18 3.56 7.69 2.15 0.78
C5 -0.94 1.82 -0.30 -0.94 1.73 -0.34 1.21 -3.44 -3.42 0.22
C6 -0.92 1.06 0.85 -0.99 0.99 1.00 -2.11 -3.38 9.79 0.93
C7 0.54 0.48 1.21 0.45 0.52 1.21 -2.03 5.18 -0.68 0.19
C8 0.60 -0.45 2.34 0.60 -0.51 2.31 1.11 -1.05 -1.28 0.05
C9 1.93 -1.06 2.49 2.02 -1.00 2.49 3.48 0.65 3.63 0.18
O10 2.89 0.00 2.76 2.84 0.12 2.82 -7.72 2.87 -0.92 0.34
C11 0.75 -0.05 -0.16 0.83 0.02 -0.19 6.50 4.89 -0.44 0.44
H12 -2.85 -2.20 -2.37 -2.88 -2.07 -2.37 0.92 0.48 -1.00 0.02
H13 -2.65 -0.80 -3.57 -2.67 -0.75 -3.53 0.77 -1.67 0.66 -0.04
H14 -1.56 -1.97 -3.31 -1.43 -2.01 -3.40 18.39 -14.56 -14.77 2.15
H15 -1.00 0.84 -2.96 -1.01 0.89 -3.03 -2.28 3.32 -3.20 0.21
H16 0.25 -0.39 -2.84 0.22 -0.39 -2.87 -1.93 1.23 0.73 0.02
H17 0.80 1.70 -1.52 0.81 1.65 -1.63 -1.79 -2.82 0.06 0.06
H18 -0.50 2.74 -0.29 -0.60 2.75 -0.18 0.63 2.36 0.20 -0.01
H19 -1.88 1.70 -0.71 -1.91 1.77 -0.83 -1.98 0.88 -1.12 0.13
H20 -1.33 1.67 1.85 -1.36 1.61 1.82 0.78 -1.44 -2.20 0.06
H21 -1.59 0.02 0.86 -1.64 0.12 0.92 1.23 2.78 -0.57 0.09
H22 1.10 1.51 1.43 1.07 1.39 1.45 -0.51 -2.52 -0.54 0.15
H23 -0.02 -1.28 2.21 -0.04 -1.37 2.09 -1.45 -1.70 -1.11 0.16
H24 0.17 -0.13 3.22 0.25 -0.09 3.26 -0.13 1.56 2.14 0.07
H25 2.09 -1.79 3.32 2.05 -1.75 3.29 -1.03 0.43 -0.28 0.03
H26 2.44 -1.51 1.72 2.37 -1.48 1.57 -0.33 -1.41 -2.73 0.20
H27 3.73 -0.12 2.92 3.73 -0.20 2.97 6.46 -2.17 1.14 0.12
H28 0.42 -0.94 -0.25 0.45 -1.00 -0.31 -2.04 -6.66 -0.29 0.18
H29 1.99 -0.05 -0.30 1.90 0.01 -0.35 -3.10 -0.27 -0.37 0.14

Sum of the work: 9.80 eV. Energy above the relaxed shape: 8.67 eV